Bonds broken and formed (computed, isolated molecules, 298.15 K, bond dissociation enthalpies in kcal/mol, machine-learned potential, ±0.5 kcal/mol)

CC(C)(C)C(CO)CO + Cl (hydrogen chloride) -> CC(C)(C)C(Cl)(CO)CO + [H][H] (hydrogen): ΔH 12.9 kcal/mol
  broken: C-H in CC(C)(C)C(CO)CO 96.4, Cl-H in Cl (hydrogen chloride) 103.0
  formed: C-Cl in CC(C)(C)C(Cl)(CO)CO 82.4, H-H in [H][H] (hydrogen) 104.1

OCCOc1nnsn1 + S (hydrogen sulfide) -> Sc1nnsn1 + OCCO (ethylene glycol): ΔH 3.0 kcal/mol
  broken: C-O in OCCOc1nnsn1 109.9, S-H in S (hydrogen sulfide) 90.9
  formed: C-S in Sc1nnsn1 92.3, O-H in OCCO (ethylene glycol) 105.5

N#Cc1ccc(N)cn1 + F (hydrogen fluoride) -> NF + N#Cc1ccccn1 (2-cyanopyridine): ΔH 59.3 kcal/mol
  broken: N-C in N#Cc1ccc(N)cn1 106.6, F-H in F (hydrogen fluoride) 136.3
  formed: N-F in NF 69.7, C-H in N#Cc1ccccn1 (2-cyanopyridine) 113.9